Conformers (computed, isolated molecules, atoms numbered as in the SMILES, hydrogens last, ±0.004 eV)

**CN(C)c1cc2c(c(Cl)n1)SCC2**

conformer,shape,relative energy (eV)
1,C1-N2-C4-C5 15°,0.000
2,C1-N2-C4-C5 15°,0.002

**CN(C)c1cc2c[nH]nc2c(S(N)(=O)=O)n1**

conformer,shape,relative energy (eV)
1,C1-N2-C4-C5 -9°; C10-C11-S12-N13 -43°; C11-S12-N13-H26 -73°; hydrogen bond N13-H···N9 2.26 Å,0.000
2,C1-N2-C4-C5 -6°; C10-C11-S12-N13 178°; C11-S12-N13-H26 -65°,0.055
3,C1-N2-C4-C5 152°; C10-C11-S12-N13 52°; C11-S12-N13-H26 -88°,0.069
4,C1-N2-C4-C5 -152°; C10-C11-S12-N13 52°; C11-S12-N13-H26 -89°,0.071
5,C1-N2-C4-C5 -8°; C10-C11-S12-N13 -176°; C11-S12-N13-H26 -110°,0.155

**CN(C)c1cc2cc(CCCc3nnns3)nc(N)c2cn1**

conformer,shape,relative energy (eV)
1,C1-N2-C4-C5 12°; C7-C8-C9-C10 -104°; C8-C9-C10-C11 72°; C9-C10-C11-C12 -70°; C10-C11-C12-N13 135°,0.000
2,C1-N2-C4-C5 162°; C7-C8-C9-C10 101°; C8-C9-C10-C11 58°; C9-C10-C11-C12 65°; C10-C11-C12-N13 95°,0.009
3,C1-N2-C4-C5 -163°; C7-C8-C9-C10 110°; C8-C9-C10-C11 -65°; C9-C10-C11-C12 -66°; C10-C11-C12-N13 98°,0.042
4,C1-N2-C4-C5 -160°; C7-C8-C9-C10 114°; C8-C9-C10-C11 174°; C9-C10-C11-C12 -63°; C10-C11-C12-N13 123°,0.087
5,C1-N2-C4-C5 -10°; C7-C8-C9-C10 107°; C8-C9-C10-C11 179°; C9-C10-C11-C12 64°; C10-C11-C12-N13 35°,0.109